Proton affinity by substituent, calculated (gas phase, 298.15 K, from a machine-learned potential, ±2 kJ/mol)

| substituent | molecule | product | proton affinity (kJ/mol) |
| --- | --- | --- | --- |
| nitro | O=[N+]([O-])c1cc(S)n[nH]1 | O=[N+]([O-])c1cc(S)[nH+][nH]1 | 830 |
| methylsulfonyl | CS(=O)(=O)c1cc(S)n[nH]1 | CS(=O)(=O)c1cc(S)[nH+][nH]1 | 860 |
| carbamoyl | NC(=O)c1cc(S)n[nH]1 | NC(=O)c1cc(S)[nH+][nH]1 | 883 |
| phenyl | Sc1cc(-c2ccccc2)[nH]n1 | Sc1cc(-c2ccccc2)[nH][nH+]1 | 917 |
| isopropyl | CC(C)c1cc(S)n[nH]1 | CC(C)c1cc(S)[nH+][nH]1 | 919 |
| tert-butyl | CC(C)(C)c1cc(S)n[nH]1 | CC(C)(C)c1cc(S)[nH+][nH]1 | 924 |
| benzyl | Sc1cc(Cc2ccccc2)[nH]n1 | Sc1cc(Cc2ccccc2)[nH][nH+]1 | 929 |
| amino | Nc1cc(S)n[nH]1 | Nc1cc(S)[nH+][nH]1 | 931 |